Geometry and vibrations, calculated (gas phase, Å, at the energy minimum)

CC(=O)[C@H]1OCN[C@@H](C=O)[C@H]1/C=N\O, C8H12N2O4

Harmonic vibrations (cm^-1): 16, 61, 99, 111, 131, 164, 171, 190, 206, 246, 276, 302, 359, 393, 410, 439, 470, 521, 548, 579, 604, 648, 717, 771, 816, 839, 894, 898, 935, 944, 977, 980, 1014, 1040, 1050, 1093, 1120, 1132, 1184, 1230, 1241, 1257, 1285, 1306, 1319, 1358, 1361, 1373, 1391, 1399, 1402, 1405, 1415, 1465, 1473, 1507, 1519, 1719, 1773, 1785, 2958, 2964, 2988, 3012, 3052, 3067, 3124, 3146, 3161, 3171, 3530, 3843
Zero-point energy: 546 kJ/mol
Entropy at 298.15 K (vibrations below 60 cm^-1 counted as 60): 482.2 J/(mol K)
Rotational constants (GHz): 1.059, 0.550, 0.494

26
CC(=O)[C@H]1OCN[C@@H](C=O)[C@H]1/C=N\O C8H12N2O4
N -1.415 -0.589 1.997
O 2.854 -0.886 0.943
C -0.570 0.205 -2.049
C -0.543 1.608 -0.134
C 2.042 -1.233 0.114
C 1.111 -0.182 -0.478
C 1.904 -2.647 -0.361
C 0.371 0.626 0.609
H 0.502 -0.831 2.242
O -0.954 2.850 1.865
H -2.350 2.775 0.406
H 1.130 1.198 1.147
C -0.226 -0.296 1.642
O 0.209 -0.787 -1.376
O -2.413 0.081 1.264
H 2.642 -3.266 0.139
H 0.129 2.309 -0.647
H 0.895 -3.002 -0.151
C -1.364 2.473 0.797
H -2.066 0.417 -0.725
H 2.027 -2.691 -1.442
H -3.209 -0.182 1.731
H 0.112 0.862 -2.601
H 1.755 0.524 -1.024
N -1.367 1.001 -1.167
H -1.205 -0.337 -2.741

CC(=O)[C@H]1S[C@H](S(C)(=O)=O)OC[C@H]1S(N)(=O)=O, C7H13NO6S3

Harmonic vibrations (cm^-1): 41, 44, 63, 80, 97, 112, 130, 142, 160, 183, 194, 199, 213, 235, 279, 291, 302, 318, 321, 366, 395, 416, 436, 440, 489, 497, 524, 534, 556, 559, 636, 674, 705, 742, 783, 799, 870, 875, 918, 942, 972, 980, 987, 1010, 1042, 1075, 1105, 1122, 1149, 1160, 1172, 1192, 1225, 1239, 1260, 1277, 1324, 1351, 1360, 1371, 1391, 1397, 1401, 1414, 1453, 1465, 1472, 1487, 1503, 1574, 1761, 3027, 3045, 3065, 3072, 3091, 3094, 3124, 3157, 3170, 3170, 3189, 3524, 3646
Zero-point energy: 584 kJ/mol
Entropy at 298.15 K (vibrations below 60 cm^-1 counted as 60): 577.7 J/(mol K)
Rotational constants (GHz): 0.707, 0.227, 0.200

30
CC(=O)[C@H]1S[C@H](S(C)(=O)=O)OC[C@H]1S(N)(=O)=O C7H13NO6S3
H -1.594 -3.311 -1.805
O -1.544 3.709 -1.350
C 1.048 3.643 -1.582
C -0.660 -1.892 -0.519
H 0.001 -3.777 -1.172
H -1.461 -2.127 2.406
H -1.474 1.013 -0.856
H -0.103 -2.587 -2.471
H 1.839 2.964 -1.890
O -0.561 2.445 -3.253
H 1.780 -0.039 1.120
N -0.792 -1.586 2.936
H 0.038 1.167 2.320
C -0.197 0.733 1.352
O 0.975 -2.921 1.696
O -1.648 -1.697 0.160
C 0.599 -1.062 -0.327
H 1.116 3.888 -0.528
O 1.573 -1.221 3.407
S -0.511 2.884 -1.891
C -0.595 -2.955 -1.573
O -0.018 1.774 0.396
H -0.795 -1.767 3.930
H 1.052 4.542 -2.195
H 1.460 -1.700 -0.524
S 0.729 -1.669 2.347
H -1.230 0.395 1.344
C 0.760 -0.420 1.050
C -0.446 1.391 -0.870
S 0.660 0.186 -1.660

CC(=O)[C@H]1S[C@H](S(C)(=O)=O)OC[C@@H]1S(N)(=O)=O, C7H13NO6S3

Harmonic vibrations (cm^-1): 26, 41, 50, 52, 82, 112, 117, 146, 162, 185, 190, 218, 226, 244, 254, 280, 304, 315, 320, 359, 384, 448, 456, 488, 492, 503, 518, 535, 560, 608, 682, 694, 734, 755, 763, 807, 847, 872, 892, 929, 969, 976, 983, 1002, 1046, 1064, 1100, 1114, 1140, 1174, 1185, 1197, 1211, 1241, 1250, 1294, 1324, 1334, 1350, 1363, 1394, 1399, 1406, 1419, 1457, 1465, 1470, 1488, 1509, 1608, 1764, 3029, 3046, 3058, 3065, 3076, 3082, 3124, 3146, 3170, 3170, 3186, 3516, 3618
Zero-point energy: 584 kJ/mol
Entropy at 298.15 K (vibrations below 60 cm^-1 counted as 60): 579.8 J/(mol K)
Rotational constants (GHz): 0.498, 0.303, 0.235

30
CC(=O)[C@H]1S[C@H](S(C)(=O)=O)OC[C@@H]1S(N)(=O)=O C7H13NO6S3
C 2.133 1.340 2.765
H 0.141 -1.197 -2.692
H -3.599 -1.124 -0.751
S 0.737 -1.036 0.841
C 0.937 1.137 -0.920
C -0.579 1.171 -1.056
H -4.186 -2.476 0.262
H 2.524 0.386 0.318
O 0.325 2.340 1.571
H 3.098 1.783 2.515
H -3.877 -0.886 1.012
H -1.368 0.108 1.188
O 1.263 1.069 -3.474
C 1.213 1.515 1.591
S 1.713 0.332 -2.339
C 1.456 0.587 0.406
S -1.931 -2.129 0.561
H -0.986 1.879 -0.334
H 1.365 -1.769 -1.711
C -3.572 -1.579 0.234
H 2.296 0.286 2.981
O -1.836 -2.559 1.922
C -0.984 -0.594 0.440
O 3.097 0.212 -2.010
H -0.853 1.467 -2.065
N 1.133 -1.175 -2.498
H 1.721 1.845 3.633
O -1.510 -2.980 -0.509
O -1.165 -0.117 -0.854
H 1.295 2.165 -1.025

CC(=O)[C@H]1S[C@@H](S(C)(=O)=O)OC[C@H]1S(N)(=O)=O, C7H13NO6S3

Harmonic vibrations (cm^-1): 32, 49, 72, 91, 102, 117, 132, 152, 168, 177, 187, 210, 223, 236, 246, 272, 320, 330, 335, 350, 409, 435, 467, 487, 488, 496, 544, 553, 570, 598, 640, 643, 712, 738, 756, 804, 838, 882, 921, 946, 970, 977, 984, 991, 1034, 1079, 1103, 1120, 1132, 1177, 1184, 1187, 1211, 1232, 1271, 1307, 1314, 1328, 1345, 1352, 1379, 1400, 1412, 1425, 1458, 1464, 1464, 1484, 1507, 1599, 1770, 3044, 3057, 3064, 3068, 3077, 3100, 3124, 3170, 3170, 3174, 3181, 3494, 3622
Zero-point energy: 585 kJ/mol
Entropy at 298.15 K (vibrations below 60 cm^-1 counted as 60): 571.6 J/(mol K)
Rotational constants (GHz): 0.668, 0.258, 0.225

30
CC(=O)[C@H]1S[C@@H](S(C)(=O)=O)OC[C@H]1S(N)(=O)=O C7H13NO6S3
O 0.052 -1.671 -0.664
C -1.789 1.981 0.380
H -3.849 1.801 -0.067
S 0.182 1.003 -1.189
N 1.050 1.703 2.033
H -0.113 -0.996 -2.544
H 0.675 2.438 1.443
H 0.263 -2.168 1.284
H 1.671 -2.638 -3.577
H -3.478 2.887 1.294
S 2.197 -0.913 -2.060
H 3.325 -2.737 -2.910
O 0.593 -0.316 3.356
H -3.394 1.121 1.500
S -0.070 0.660 2.557
C 2.277 -2.563 -2.679
H 1.936 -3.244 -1.905
O 2.440 0.009 -3.128
H 1.338 -0.875 0.752
C -0.713 -0.240 1.142
O -1.159 1.434 3.057
C -3.221 1.949 0.814
H -1.936 0.079 -0.575
C 0.326 -1.268 0.682
O 2.972 -0.852 -0.855
H 1.885 1.269 1.665
H -1.586 -0.747 1.558
C 0.437 -0.749 -1.635
C -1.173 0.643 -0.036
O -1.136 2.998 0.308